Computed vibrations of CCc1c([Si](C)(C)C)ncc2c1C[C@@H](N(C)C)CN2, C15H27N3Si (isolated molecules, harmonic)

Vibrational wavenumbers, cm⁻¹: 31, 38, 48, 78, 87, 101, 125, 139, 144, 165, 168, 172, 190, 197, 200, 206, 216, 223, 235, 256, 276, 305, 326, 334, 351, 371, 378, 440, 454, 480, 512, 515, 543, 564, 596, 635, 651, 681, 686, 695, 705, 715, 757, 775, 786, 798, 857, 862, 864, 873, 886, 909, 924, 931, 970, 1054, 1062, 1066, 1085, 1095, 1102, 1112, 1133, 1153, 1183, 1190, 1215, 1235, 1254, 1264, 1286, 1286, 1288, 1294, 1298, 1302, 1315, 1323, 1337, 1352, 1386, 1391, 1411, 1428, 1443, 1453, 1456, 1462, 1466, 1470, 1472, 1476, 1480, 1484, 1498, 1502, 1503, 1506, 1512, 1513, 1519, 1522, 1527, 1614, 1618, 2917, 2939, 2946, 2982, 3025, 3025, 3031, 3031, 3043, 3051, 3090, 3094, 3096, 3100, 3102, 3106, 3113, 3114, 3118, 3119, 3121, 3128, 3129, 3130, 3141, 3144, 3599
Zero-point energy: 10.926 eV
Entropy at 298.15 K (vibrations below 60 cm^-1 counted as 60): 640.5 J/(mol K)
Rotational constants (GHz): 0.718, 0.178, 0.155